Bonds broken and formed, computed (isolated molecules, 298.15 K, bond dissociation enthalpies in kcal/mol, ±0.5 kcal/mol)

O=C(Cc1ccncc1)CC(O)S + C → CCc1ccncc1 + O=CCC(O)S: ΔH 9.2 kcal/mol
  broken: C-C in O=C(Cc1ccncc1)CC(O)S 73.2, C-H in C 104.7
  formed: C-C in CCc1ccncc1 78.6, C-H in O=CCC(O)S 90.1

C#Cc1ccncc1N + N → Nc1ccncc1N + C#C: ΔH 8.6 kcal/mol
  broken: C-C in C#Cc1ccncc1N 141.1, N-H in N 107.2
  formed: C-N in Nc1ccncc1N 106.5, C-H in C#C 133.2